**Tautomeric equilibria, calculated (gas phase, 298.15 K, ±0.013 to 0.04 eV)**

{"tautomer_a": "NC(=O)ONc1ncc(C(=O)c2nc(CCO)n[nH]2)o1", "tautomer_b": "NC(=O)ONc1ncc(C(=O)c2nnc(CCO)[nH]2)o1", "delta_h_a_to_b_ev": 0.316, "delta_g_a_to_b_ev": 0.262, "b_at_equilibrium": "<1"}
{"tautomer_a": "NC(=O)ONc1ncc(C(=O)c2nc(CCO)n[nH]2)o1", "tautomer_b": "N=C(O)ONc1ncc(C(O)=C2N=NC(CCO)=N2)o1", "delta_h_a_to_b_ev": 1.935, "delta_g_a_to_b_ev": 1.899, "b_at_equilibrium": "<1"}
{"tautomer_a": "NC(=O)ONc1ncc(C(=O)c2nc(CCO)n[nH]2)o1", "tautomer_b": "N=C(O)ON=c1[nH]cc(C(O)=C2N=NC(CCO)=N2)o1", "delta_h_a_to_b_ev": 1.970, "delta_g_a_to_b_ev": 1.931, "b_at_equilibrium": "<1"}
{"tautomer_a": "NC(=O)ONc1ncc(C(=O)c2nc(CCO)n[nH]2)o1", "tautomer_b": "NC(=O)ON=c1[nH]cc(C(=O)c2nc(CCO)n[nH]2)o1", "delta_h_a_to_b_ev": 0.291, "delta_g_a_to_b_ev": 0.209, "b_at_equilibrium": "<1"}
{"tautomer_a": "CS(=O)(=O)c1cccc(C(=O)CF)c1", "tautomer_b": "CS(=O)(=O)c1cccc(C(O)=CF)c1", "delta_h_a_to_b_ev": 0.517, "delta_g_a_to_b_ev": 0.533, "b_at_equilibrium": "<1"}
{"tautomer_a": "CN=NCC=O", "tautomer_b": "CNN=CC=O", "delta_h_a_to_b_ev": -0.262, "delta_g_a_to_b_ev": -0.220, "b_at_equilibrium": ">99"}
{"tautomer_a": "CN=NCC=O", "tautomer_b": "CN=NC=CO", "delta_h_a_to_b_ev": -0.085, "delta_g_a_to_b_ev": -0.018, "b_at_equilibrium": 66}